## Computed tautomers (isolated molecules, 298.15 K, ±1.5 to 4 kJ/mol)

| tautomer A | tautomer B | ΔH (A to B) (kJ/mol) | ΔG (A to B) (kJ/mol) |
| --- | --- | --- | --- |
| CCOC1CC(NC(=O)n2ncnn2)C(F)CN1 | CCOC1CC(N=C(O)n2ncnn2)C(F)CN1 | 90.5 | 92.2 |
| CCOC1CC1C=O | CCOC1CC1=CO | 91.6 | 90.3 |
| CCOC1CCC(OC(=O)c2cncnc2NC)C1 | CCOC1CCC(OC(=O)c2c[nH]cnc2=NC)C1 | 107.1 | 100.8 |
| CCOC1CCC(OC(=O)c2cncnc2NC)C1 | CCOC1CCC(OC(=O)c2cnc[nH]c2=NC)C1 | 93.7 | 93.4 |
| CCOC1CCC(OC(=O)c2cncnc2NC)C1 | CCOC1CCC(OC(=O)C2C=NC=NC2=NC)C1 | 166.5 | 162.1 |
| CCOC1CCC(S(=O)(=O)CC(=O)O)C1 | CCOC1CCC(S(=O)(=O)C=C(O)O)C1 | 56.3 | 54.2 |
| CCOC1CCCCC(CCc2nncc3cc(NC)ccc23)N1 | CCOC1CCCCC(CCc2[nH]ncc3cc(=NC)ccc2-3)N1 | 74.4 | 75.2 |
| CCOC1CCCCC(CCc2nncc3cc(NC)ccc23)N1 | CCOC1CCCCC(C=CC2=c3ccc(NC)cc3=CNN2)N1 | 207.2 | 200.9 |
| CCOC1CCCCC(CCc2nncc3cc(NC)ccc23)N1 | CCOC1CCCCC(CC=C2NN=Cc3cc(NC)ccc32)N1 | 51.3 | 49.2 |